Boat cut from calcium oxide, Ca13O13, calculated

Root-mean-square spreads of the atoms along three axes (Å): as cut 3.6 × 3.1 × 0.9, relaxed 2.8 × 1.9 × 1.1

Energy released: 24.1 eV, ±2%


Heart cut from gallium nitride, Ga10N10

Root-mean-square spreads of the atoms along three axes (Å): as cut 2.4 × 2.1 × 1.0, relaxed 2.6 × 2.1 × 0.7

Energy released: 10.5 eV, ±2%